Tautomeric equilibria, calculated (isolated molecules, 298.15 K, from a machine-learned potential, ±0.6 kcal/mol)

| tautomer A | tautomer B | ΔH (A to B) (kcal/mol) | ΔG (A to B) (kcal/mol) | B at equilibrium (%) |
| --- | --- | --- | --- | --- |
| CC(=O)OCNC(=O)C(N)[N+](=O)[O-] | CC(=O)OCNC(O)C(=N)[N+](=O)[O-] | 26.1 | 26.2 | <1 |
| CC(=O)OCNC(=O)C(N)[N+](=O)[O-] | C=C(O)OCNC(=O)C(N)[N+](=O)[O-] | 28.4 | 29.4 | <1 |
| CC(=O)OCNC(=O)C(N)[N+](=O)[O-] | CC(=O)OCNC(O)=C(N)[N+](=O)[O-] | 11.8 | 12.3 | <1 |
| CC(=O)OCNC(=O)C(N)[N+](=O)[O-] | CC(=O)OCN=C(O)C(N)=[N+]([O-])O | 18.0 | 19.3 | <1 |